Vibrations (computed, gas phase, harmonic)

**NS(=O)(=O)C#Cc1ccccc1, C8H7NO2S**

Frequencies (harmonic, cm-1): 12, 52, 53, 143, 157, 255, 304, 326, 400, 405, 449, 478, 529, 536, 536, 553, 583, 630, 684, 701, 770, 860, 861, 896, 942, 993, 1012, 1017, 1049, 1089, 1100, 1176, 1198, 1214, 1258, 1312, 1354, 1445, 1478, 1529, 1592, 1622, 1648, 2249, 3188, 3196, 3203, 3210, 3216, 3544, 3666
Zero-point energy: 362.9 kJ/mol
Entropy at 298.15 K (vibrations below 60 cm^-1 counted as 60): 438.8 J/(mol K)
Rotational constants (GHz): 2.653, 0.321, 0.304

**NS(=O)(=O)C#Cc1nnc2cnc(O)cc2c1F, C9H5FN4O3S**

Frequencies (harmonic, cm-1): 5, 31, 34, 87, 122, 127, 172, 210, 231, 232, 307, 321, 353, 389, 402, 418, 456, 474, 481, 498, 521, 532, 535, 546, 569, 614, 614, 631, 660, 745, 745, 770, 806, 861, 870, 903, 934, 968, 1021, 1088, 1106, 1155, 1214, 1220, 1264, 1294, 1294, 1340, 1417, 1426, 1451, 1489, 1538, 1576, 1592, 1639, 1674, 2264, 3194, 3233, 3543, 3665, 3787
Zero-point energy: 380.8 kJ/mol
Entropy at 298.15 K (vibrations below 60 cm^-1 counted as 60): 519.1 J/(mol K)
Rotational constants (GHz): 1.257, 0.144, 0.133

**NS(=O)(=O)/C(=C/c1ccnc2c1CCCC2)C1CCCCC1, C17H24N2O2S**

Frequencies (harmonic, cm-1): 18, 38, 42, 55, 68, 86, 98, 120, 145, 169, 197, 208, 231, 240, 268, 293, 295, 309, 334, 338, 401, 415, 431, 440, 457, 460, 492, 498, 512, 520, 537, 581, 600, 614, 631, 644, 693, 726, 764, 802, 824, 836, 838, 856, 860, 886, 890, 897, 907, 909, 922, 932, 944, 984, 993, 1004, 1043, 1054, 1072, 1091, 1093, 1096, 1107, 1111, 1121, 1130, 1158, 1169, 1185, 1191, 1211, 1214, 1248, 1261, 1272, 1278, 1283, 1294, 1306, 1308, 1333, 1336, 1355, 1367, 1372, 1376, 1378, 1383, 1388, 1389, 1392, 1395, 1410, 1443, 1480, 1482, 1487, 1490, 1493, 1497, 1498, 1500, 1506, 1511, 1590, 1600, 1625, 1679, 3012, 3014, 3015, 3017, 3022, 3024, 3026, 3032, 3037, 3040, 3074, 3076, 3079, 3084, 3088, 3088, 3089, 3094, 3098, 3169, 3177, 3195, 3541, 3656
Zero-point energy: 1035.1 kJ/mol
Entropy at 298.15 K (vibrations below 60 cm^-1 counted as 60): 614.5 J/(mol K)
Rotational constants (GHz): 0.360, 0.186, 0.169

**NS(=O)(=O)/C(=N\c1ccns1)NCC(=O)c1nnco1, C8H8N6O4S2**

Frequencies (harmonic, cm-1): 14, 26, 37, 45, 69, 70, 90, 118, 131, 169, 200, 205, 223, 274, 288, 319, 343, 383, 420, 435, 475, 497, 504, 519, 525, 555, 564, 583, 630, 649, 659, 661, 707, 729, 769, 809, 824, 830, 863, 878, 910, 926, 960, 977, 1010, 1021, 1028, 1062, 1084, 1105, 1146, 1161, 1206, 1258, 1262, 1286, 1296, 1346, 1362, 1417, 1424, 1448, 1464, 1542, 1544, 1557, 1566, 1585, 1698, 1783, 3081, 3135, 3201, 3250, 3301, 3518, 3608, 3642
Zero-point energy: 492.1 kJ/mol
Entropy at 298.15 K (vibrations below 60 cm^-1 counted as 60): 584.9 J/(mol K)
Rotational constants (GHz): 0.438, 0.192, 0.150

**NS(=O)(=O)/C(=N/c1cn[nH]c1S(N)(=O)=O)[C@]12CCCC[C@@H]1SCO2, C11H17N5O5S3**

Frequencies (harmonic, cm-1): 16, 37, 55, 64, 87, 93, 110, 128, 139, 146, 163, 173, 198, 217, 237, 248, 257, 276, 298, 316, 333, 342, 358, 369, 396, 414, 431, 436, 447, 481, 489, 505, 515, 523, 542, 560, 587, 598, 608, 627, 641, 677, 685, 703, 722, 735, 742, 788, 828, 856, 881, 904, 907, 921, 934, 953, 959, 971, 984, 1018, 1046, 1066, 1086, 1098, 1109, 1111, 1121, 1132, 1152, 1162, 1181, 1200, 1211, 1226, 1238, 1256, 1286, 1293, 1307, 1318, 1333, 1357, 1369, 1374, 1378, 1390, 1398, 1404, 1414, 1425, 1493, 1496, 1501, 1503, 1514, 1516, 1559, 1560, 1613, 1687, 3023, 3027, 3033, 3044, 3053, 3064, 3092, 3094, 3129, 3144, 3191, 3295, 3434, 3501, 3625, 3633, 3651
Zero-point energy: 822.7 kJ/mol
Entropy at 298.15 K (vibrations below 60 cm^-1 counted as 60): 647.1 J/(mol K)
Rotational constants (GHz): 0.338, 0.150, 0.135

**NS(=O)(=O)/C(=N\c1cn[nH]c1S(N)(=O)=O)[C@]12CCCC[C@H]1SCO2, C11H17N5O5S3**

Frequencies (harmonic, cm-1): 35, 36, 63, 69, 82, 96, 107, 122, 146, 153, 170, 175, 198, 206, 218, 242, 257, 282, 306, 319, 326, 335, 351, 378, 386, 400, 434, 469, 472, 481, 499, 508, 514, 537, 555, 560, 584, 593, 614, 643, 656, 681, 689, 694, 718, 736, 761, 785, 823, 837, 861, 878, 910, 927, 933, 957, 964, 968, 987, 997, 1065, 1074, 1090, 1099, 1104, 1116, 1125, 1143, 1148, 1163, 1180, 1198, 1201, 1215, 1218, 1238, 1264, 1277, 1289, 1310, 1337, 1356, 1366, 1368, 1382, 1388, 1392, 1406, 1416, 1423, 1484, 1487, 1495, 1498, 1505, 1515, 1578, 1593, 1601, 1731, 3021, 3042, 3042, 3047, 3075, 3085, 3091, 3096, 3113, 3115, 3149, 3261, 3418, 3473, 3636, 3642, 3652
Zero-point energy: 822.3 kJ/mol
Entropy at 298.15 K (vibrations below 60 cm^-1 counted as 60): 645.5 J/(mol K)
Rotational constants (GHz): 0.326, 0.159, 0.151